Bond lengths and angles (computed, isolated molecules, atoms numbered as in the SMILES, hydrogens last):

C=CO[C@@H](/C=C\C(=C)C)[C@@H]1CO1:

bond: length (Å)
C1=C2: 1.332
C2-O3: 1.361
O3-C4: 1.430
C4-C5: 1.498
C5=C6: 1.339
C6-C7: 1.472
C7=C8: 1.338
C7-C9: 1.502
C4-C10: 1.508
C10-C11: 1.461
C11-O12: 1.429
O12-C10: 1.428

angle: value (degrees)
C1-C2-O3: 128.5
C2-O3-C4: 117.8
O3-C4-C5: 106.6
O3-C4-C10: 111.4
C5-C4-C10: 109.9
C4-C5-C6: 125.2
C5-C6-C7: 127.2
C6-C7-C8: 122.2
C6-C7-C9: 115.5
C8-C7-C9: 122.2
C4-C10-C11: 119.6
C4-C10-O12: 117.8
C11-C10-O12: 59.3
C10-C11-O12: 59.2

C=CO[C@@H](/C=C\C(=C)C)[C@H]1CO1:

bond: length (Å)
C1=C2: 1.335
C2-O3: 1.353
O3-C4: 1.432
C4-C5: 1.496
C5=C6: 1.341
C6-C7: 1.467
C7=C8: 1.343
C7-C9: 1.503
C4-C10: 1.512
C10-C11: 1.462
C11-O12: 1.429
O12-C10: 1.426

angle: value (degrees)
C1-C2-O3: 128.9
C2-O3-C4: 117.1
O3-C4-C5: 105.6
O3-C4-C10: 109.1
C5-C4-C10: 112.5
C4-C5-C6: 129.3
C5-C6-C7: 131.3
C6-C7-C8: 117.9
C6-C7-C9: 122.2
C8-C7-C9: 120.0
C4-C10-C11: 121.9
C4-C10-O12: 116.6
C11-C10-O12: 59.3
C10-C11-O12: 59.1

CC(C)[C@@]12CCN[C@H]1CCNC2:

bond: length (Å)
C1-C2: 1.530
C2-C3: 1.529
C2-C4: 1.555
C4-C5: 1.534
C5-C6: 1.550
C6-N7: 1.481
N7-C8: 1.455
C8-C9: 1.512
C9-C10: 1.531
C10-N11: 1.463
N11-C12: 1.463
C8-C4: 1.536
C12-C4: 1.531

angle: value (degrees)
C1-C2-C3: 108.5
C1-C2-C4: 111.2
C3-C2-C4: 115.4
C2-C4-C5: 112.2
C2-C4-C8: 115.5
C2-C4-C12: 109.8
C5-C4-C8: 99.1
C5-C4-C12: 115.7
C8-C4-C12: 104.1
C4-C5-C6: 104.8
C5-C6-N7: 105.9
C6-N7-C8: 104.9
N7-C8-C9: 118.9
N7-C8-C4: 104.1

C#C[C@@H](O)[Si@@](C)(CC(F)(F)F)[C@@H]1CCCN[C@H]1C:

bond: length (Å)
C1#C2: 1.208
C2-C3: 1.464
C3-O4: 1.423
C3-Si5: 1.909
Si5-C6: 1.862
Si5-C7: 1.898
C7-C8: 1.494
C8-F9: 1.341
C8-F10: 1.346
C8-F11: 1.346
Si5-C12: 1.888
C12-C13: 1.538
C13-C14: 1.524
C14-C15: 1.518
C15-N16: 1.467
N16-C17: 1.474
C17-C18: 1.528
C17-C12: 1.539

angle: value (degrees)
C1-C2-C3: 178.0
C2-C3-O4: 113.6
C2-C3-Si5: 114.0
O4-C3-Si5: 111.6
C3-Si5-C6: 109.7
C3-Si5-C7: 100.4
C3-Si5-C12: 116.9
C6-Si5-C7: 110.4
C6-Si5-C12: 110.2
C7-Si5-C12: 108.8
Si5-C7-C8: 117.8
C7-C8-F9: 112.7
C7-C8-F10: 112.2
C7-C8-F11: 112.2

C#C[C@@H](O)[Si@@](C)(CC(F)(F)F)[C@H]1CCCN[C@H]1C:

bond: length (Å)
C1#C2: 1.208
C2-C3: 1.464
C3-O4: 1.422
C3-Si5: 1.920
Si5-C6: 1.863
Si5-C7: 1.901
C7-C8: 1.497
C8-F9: 1.342
C8-F10: 1.342
C8-F11: 1.348
Si5-C12: 1.906
C12-C13: 1.540
C13-C14: 1.524
C14-C15: 1.521
C15-N16: 1.468
N16-C17: 1.469
C17-C18: 1.516
C17-C12: 1.534

angle: value (degrees)
C1-C2-C3: 178.5
C2-C3-O4: 112.9
C2-C3-Si5: 113.4
O4-C3-Si5: 113.1
C3-Si5-C6: 108.8
C3-Si5-C7: 102.6
C3-Si5-C12: 117.2
C6-Si5-C7: 109.5
C6-Si5-C12: 109.8
C7-Si5-C12: 108.6
Si5-C7-C8: 116.1
C7-C8-F9: 112.6
C7-C8-F10: 111.9
C7-C8-F11: 112.4

O=S(=O)(CC(F)(F)F)c1ccc(S)cc1:

bond: length (Å)
O1=S2: 1.429
S2=O3: 1.431
S2-C4: 1.794
C4-C5: 1.510
C5-F6: 1.327
C5-F7: 1.339
C5-F8: 1.337
S2-C9: 1.754
C9:C10: 1.392
C10:C11: 1.385
C11:C12: 1.398
C12-S13: 1.756
C12:C14: 1.396
C14:C15: 1.386
C15:C9: 1.390

angle: value (degrees)
O1-S2-O3: 121.5
O1-S2-C4: 108.2
O1-S2-C9: 108.6
O3-S2-C4: 103.8
O3-S2-C9: 108.2
C4-S2-C9: 105.3
S2-C4-C5: 117.3
C4-C5-F6: 112.6
C4-C5-F7: 109.1
C4-C5-F8: 112.2
F6-C5-F7: 107.6
F6-C5-F8: 107.9
F7-C5-F8: 107.2
S2-C9-C10: 119.3